## Conformers of C[C@@]12C[C@@H](/N=C/[C@H]3CO[C@@H](OCF)C3)CC[C@@H]1CCC[C@H]2C=O, calculated (gas phase, atoms numbered as in the SMILES, hydrogens last, ±0.4 kJ/mol)

conformer  shape                                                                                                                                                                                                                                                                 ΔE (kJ/mol)
1          C3-C4-N5-C6 -116°; N5-C6-C7-C8 120°; O9-C10-O11-C12 -65°; C10-O11-C12-F13 -74°; C20-C21-C22-O23 126°; C1 on C2 equatorial; C21 on C2 axial; N5 on C4 equatorial; C18 on C17 equatorial; C1 on C2 axial; C3 on C2 equatorial; C16 on C17 axial; C22 on C21 equatorial  0.00
2          C3-C4-N5-C6 -118°; N5-C6-C7-C8 120°; O9-C10-O11-C12 -52°; C10-O11-C12-F13 92°; C20-C21-C22-O23 126°; C1 on C2 equatorial; C21 on C2 axial; N5 on C4 equatorial; C18 on C17 equatorial; C1 on C2 axial; C3 on C2 equatorial; C16 on C17 axial; C22 on C21 equatorial   3.31
3          C3-C4-N5-C6 122°; N5-C6-C7-C8 8°; O9-C10-O11-C12 -66°; C10-O11-C12-F13 -75°; C20-C21-C22-O23 -133°; C1 on C2 equatorial; C21 on C2 axial; N5 on C4 equatorial; C18 on C17 equatorial; C1 on C2 axial; C3 on C2 equatorial; C16 on C17 axial; C22 on C21 equatorial    10.71
4          C3-C4-N5-C6 -121°; N5-C6-C7-C8 7°; O9-C10-O11-C12 -139°; C10-O11-C12-F13 -72°; C20-C21-C22-O23 10°; C1 on C2 equatorial; C21 on C2 axial; N5 on C4 equatorial; C18 on C17 equatorial; C1 on C2 axial; C3 on C2 equatorial; C16 on C17 axial; C22 on C21 equatorial    13.30
5          C3-C4-N5-C6 5°; N5-C6-C7-C8 121°; O9-C10-O11-C12 36°; C10-O11-C12-F13 72°; C20-C21-C22-O23 10°; C1 on C2 equatorial; C21 on C2 axial; N5 on C4 equatorial; C18 on C17 equatorial; C1 on C2 axial; C3 on C2 equatorial; C16 on C17 axial; C22 on C21 equatorial        18.85